Calculated electron affinities of radicals (gas phase, 298.15 K, from a machine-learned potential, ±2 kJ/mol):

radical,anion,electron affinity (kJ/mol)
N#C[CH]OC(=O)CN,N#C[CH-]OC(=O)CN,174.1
N#CCOC(=O)C[NH],N#CCOC(=O)C[NH-],167.0
N#C[CH]OC(=O)CO,N#C[CH-]OC(=O)CO,195.6
N#CCOC(=O)[CH]O,N#CCOC(=O)[CH-]O,172.0
N#CCOC(=O)C[O],N#CCOC(=O)C[O-],283.7
N#C[CH]OC(=O)COS(=O)(=O)O,N#C[CH-]OC(=O)COS(=O)(=O)O,261.9
N#CCOC(=O)COS([O])(=O)=O,N#CCOC(=O)COS(=O)(=O)[O-],518.0
N#C[CH]OC(=O)C[N+](=O)[O-],N#C[CH-]OC(=O)C[N+](=O)[O-],218.1
N#Cc1ccc([CH]C(=O)OCC(F)F)cc1,N#Cc1ccc([CH-]C(=O)OCC(F)F)cc1,287.4
[NH]C(=O)CC(=O)OCC(=O)O,[NH-]C(=O)CC(=O)OCC(=O)O,394.3
NC(=O)[CH]C(=O)OCC(=O)O,NC(=O)[CH-]C(=O)OCC(=O)O,282.0
NC(=O)CC(=O)O[CH]C(=O)O,NC(=O)CC(=O)O[CH-]C(=O)O,218.3
NC(=O)CC(=O)OCC([O])=O,NC(=O)CC(=O)OCC(=O)[O-],437.3